**Calculated geometry (gas phase, Å, at the energy minimum)**

34
C11H17N5O
C -1.243 0.110 0.459
H 2.011 1.120 -1.396
C 1.115 1.260 -0.792
N 4.223 -2.104 1.314
H -4.274 1.102 0.235
N 3.542 0.208 1.384
C 1.218 0.364 0.456
C -3.552 0.323 -0.009
N -2.547 0.268 1.084
H 0.038 -0.242 2.172
H 2.299 1.715 1.813
H -0.209 1.664 -2.450
C -1.359 1.065 -0.715
N 3.792 -1.025 -0.631
H 1.096 2.307 -0.473
H -4.893 -1.120 0.548
N -4.321 -0.883 -0.251
H -1.092 -0.906 0.050
H -3.205 1.474 -1.847
H -0.172 1.452 1.728
H -2.767 -0.472 1.737
H 4.799 -3.900 0.328
C -0.047 0.443 1.325
H 1.356 -0.666 0.120
C 4.453 -2.880 0.311
H -2.647 -0.194 -1.896
H -3.713 -1.668 -0.447
O 4.238 -2.335 -0.884
C 2.411 0.784 1.257
H -1.408 2.075 -0.294
C -2.729 0.692 -1.261
C -0.143 0.966 -1.614
H -0.079 -0.040 -2.039
C 3.808 -0.954 0.676

Structure: N[C@@H]1C[C@@H]2CC[C@@H](/C=N\c3ncon3)C[C@H]2N1

34
C11H17N5O
C -0.462 2.055 1.016
H 2.614 0.005 -1.200
H -1.175 -0.237 -2.377
N -0.527 -4.424 -1.279
H 0.994 -0.826 -2.736
H 1.595 -0.294 0.190
H -0.680 -0.475 0.603
H 0.912 1.668 -2.036
C -0.425 1.462 -0.356
C 0.955 -2.452 -1.346
N 1.456 3.290 3.618
N -1.332 -2.116 -1.377
N 0.594 2.395 1.648
C -0.773 -0.764 -1.503
C -0.334 -3.100 -1.820
H 1.620 2.142 -0.497
H -2.211 -2.215 -1.865
H -1.448 2.151 1.478
C -0.412 3.508 4.725
H 1.834 -2.891 -1.814
H -2.150 0.150 -0.116
H -0.688 -4.348 -0.281
C 1.578 0.008 -0.860
C -1.072 0.064 -0.262
C 0.417 2.890 2.933
H 1.035 -2.594 -0.265
O 0.900 3.711 4.831
N -0.791 3.010 3.599
C 0.980 1.406 -0.978
H -1.077 2.086 -0.977
H -1.351 -4.856 -1.677
H -1.019 3.774 5.572
C 0.755 -0.979 -1.680
H -0.312 -3.203 -2.912

Structure: N[C@@H]1C[C@@H]2CC[C@H](/C=N/c3ncon3)C[C@@H]2N1

38
C18H20
C -0.233 -0.727 0.203
H -3.146 2.924 0.258
H -2.690 -3.829 1.520
C -1.848 1.219 0.218
C -1.266 -1.778 0.570
H 0.195 -3.399 0.577
H 0.695 -0.981 0.728
C 1.222 0.116 -1.689
H -1.235 -4.256 2.437
C -0.878 -3.269 0.429
C 2.106 2.265 -2.373
C -1.660 -3.546 1.732
H 0.019 1.839 -2.118
C -0.647 0.652 0.654
C 0.173 1.404 1.493
H -1.666 4.241 1.746
C 0.066 -0.764 -1.307
H -0.832 -0.464 -1.852
H -2.407 -1.548 2.517
C 2.528 -0.370 -1.620
H -2.501 0.657 -0.437
C 1.025 1.444 -2.068
H 4.243 2.404 -2.539
H 1.111 0.981 1.830
C -1.550 -2.042 2.065
H 0.464 3.256 2.535
H -2.203 -1.589 0.040
H 0.285 -1.797 -1.588
C -0.189 2.688 1.887
C -1.384 3.242 1.444
H 2.694 -1.401 -1.331
H 4.616 0.049 -1.870
C -2.214 2.501 0.608
H -1.180 -3.797 -0.474
H -0.663 -1.831 2.663
C 3.612 0.446 -1.923
H 1.935 3.291 -2.665
C 3.403 1.768 -2.301

Structure: c1ccc(C[C@@H](c2ccccc2)C2CCC2)cc1

22
C11H8O2S
S -1.012 0.498 -1.376
C -0.159 1.457 1.507
C -1.992 -0.962 -3.556
H -3.041 0.106 -4.668
H 3.132 0.216 3.090
H -1.093 1.796 1.077
H -0.170 2.940 3.050
C -0.529 -1.987 -1.782
C -1.201 -0.921 -2.325
H 0.704 -2.347 0.010
H 2.237 -0.900 1.086
O -2.541 0.236 -3.853
H 1.939 2.147 4.078
C 1.699 -0.073 1.528
C 0.357 2.098 2.626
C -0.034 -0.329 -0.230
H -0.539 -2.964 -2.238
C 2.208 0.563 2.652
C 0.139 -1.648 -0.587
O -2.148 -1.942 -4.238
C 0.504 0.363 0.945
C 1.540 1.651 3.205

Structure: O=C(O)c1ccc(-c2ccccc2)s1